# Bond dissociation enthalpies of CS(=O)(=O)NC(=O)NC(=O)O (computed, gas phase, 298.15 K, ±2 kJ/mol)

bond: radicals formed | bond dissociation enthalpy (kJ/mol)
C-S: methyl radical, [CH3] + O=C(O)NC(=O)N[S](=O)=O | 330
N-S: C[S](=O)=O + [NH]C(=O)NC(=O)O | 332
C-N: CS([NH])(=O)=O + O=[C]NC(=O)O | 410
C-N: CS(=O)(=O)N[C]=O + [NH]C(=O)O | 439
C-N: CS(=O)(=O)NC([NH])=O + O=[C]O | 445
C-O: CS(=O)(=O)NC(=O)N[C]=O + hydroxyl radical, [OH] | 468
C-H: [CH2]S(=O)(=O)NC(=O)NC(=O)O + hydrogen atom, [H] | 439
N-H: CS(=O)(=O)[N]C(=O)NC(=O)O + hydrogen atom, [H] | 476
N-H: CS(=O)(=O)NC(=O)[N]C(=O)O + hydrogen atom, [H] | 491
O-H: CS(=O)(=O)NC(=O)NC([O])=O + hydrogen atom, [H] | 479